# Reaction enthalpies from bond strengths, computed (gas phase, 298.15 K, bond dissociation enthalpies in kcal/mol, ±0.5 kcal/mol)

O=CC1C=CCCC1 + BrBr → O=CC1C=CC(Br)CC1 + Br; broken C-H in O=CC1C=CCCC1 84.1, Br-Br in BrBr 46.0; formed C-Br in O=CC1C=CC(Br)CC1 56.4, H-Br in Br 87.2; ΔH 130.1 - 143.6 = -13.5 kcal/mol

CSCC#CCC(N)=O + N → CSCC#CCN + NC=O; broken C-C in CSCC#CCC(N)=O 77.2, N-H in N 107.2; formed C-N in CSCC#CCN 73.3, C-H in NC=O 93.8; ΔH 184.4 - 167.1 = 17.3 kcal/mol

c1cc(C2CC2)ncn1 + F → Fc1ccncn1 + C1CC1; broken C-C in c1cc(C2CC2)ncn1 111.5, F-H in F 136.3; formed C-F in Fc1ccncn1 126.1, C-H in C1CC1 108.7; ΔH 247.8 - 234.8 = 13.0 kcal/mol